Calculated conformers of C=C(/C=C/c1ccc(C#N)cc1)COC (gas phase, atoms numbered as in the SMILES, hydrogens last, from a machine-learned potential, ±0.004 eV):

{"conformer": "1", "shape": "C1-C2-C3-C4 -178°; C3-C4-C5-C6 14°; C1-C2-C13-O14 122°; C2-C13-O14-C15 -64°", "relative_energy_ev": 0.000}
{"conformer": "2", "shape": "C1-C2-C3-C4 179°; C3-C4-C5-C6 171°; C1-C2-C13-O14 0°; C2-C13-O14-C15 -180°", "relative_energy_ev": 0.023}
{"conformer": "3", "shape": "C1-C2-C3-C4 179°; C3-C4-C5-C6 -13°; C1-C2-C13-O14 -117°; C2-C13-O14-C15 180°", "relative_energy_ev": 0.037}
{"conformer": "4", "shape": "C1-C2-C3-C4 -176°; C3-C4-C5-C6 -171°; C1-C2-C13-O14 -9°; C2-C13-O14-C15 -82°", "relative_energy_ev": 0.052}
{"conformer": "5", "shape": "C1-C2-C3-C4 -31°; C3-C4-C5-C6 3°; C1-C2-C13-O14 132°; C2-C13-O14-C15 -68°", "relative_energy_ev": 0.107}